Enthalpies of isomers, calculated (gas phase, 298.15 K)

C11H11N (±0.5 kcal/mol)

isomer	relative enthalpy (kcal/mol)
Cc1ccc2cccc(N)c2c1	0.0
C=CCc1ccc(CC#N)cc1	30.5

C11H15NO (±0.2 kcal/mol)

isomer	relative enthalpy (kcal/mol)
OC[C@H]1CC[C@@H](c2ccncc2)C1	0.0
OC[C@H]1CC[C@H](c2ccncc2)C1	0.2